**Enthalpies of isomers (computed, isolated molecules, 298.15 K)**

C11H21N3 (±0.01 eV)

isomer: relative enthalpy (eV)
C[C@H](CCN)[C@H]1CCNC[C@H](C#N)C1: 0.026
C[C@H](CCN)[C@@H]1CCNC[C@H](C#N)C1: 0.016
C[C@H](CCN)[C@@H]1CCNC[C@@H](C#N)C1: 0.004
C[C@H](CCN)[C@H]1CCNC[C@@H](C#N)C1: 0.000

C10H19N5O2S (±0.012 eV)

CC(C)S[C@H]1N[C@@H](NC(=O)O)NC[C@H]1[C@H](N)C#N: 0.309
CC(C)S[C@H]1N[C@H](NC(=O)O)NC[C@H]1[C@H](N)C#N: 0.129
CC(C)S[C@H]1N[C@H](NC(=O)O)NC[C@H]1[C@@H](N)C#N: 0.116
CC(C)S[C@H]1N[C@H](NC(=O)O)NC[C@@H]1[C@H](N)C#N: 0.000

C9H11NS (±0.009 eV)

C=CC[C@H]1N[C@@H]1c1cccs1: 0.039
C=CC[C@H]1N[C@H]1c1cccs1: 0.000

C10H16O3 (±0.01 eV)

CC(=O)C[C@H](O)/C=C/C(=O)C(C)C: 0.026
CC(=O)C[C@H](O)/C=C\C(=O)C(C)C: 0.000

C6H12N2S (±0.008 eV)

C1CN[C@H]2SCN[C@@H]2C1: 0.119
C1CN[C@H]2SCN[C@H]2C1: 0.000

C6H8ClN (±0.008 eV)

C/C(=C/CCl)CC#N: 0.015
C/C(=C\CCl)CC#N: 0.000

C8H10ClNSi (±0.009 eV)

[SiH3][N@]1C[C@@H]1c1ccc(Cl)cc1: 0.120
[SiH3][N@]1C[C@H]1c1ccc(Cl)cc1: 0.000

C12H22BrNOS (±0.03 eV)

CC[C@H]1N[C@H](Br)C[C@@H]1O[C@H]1CSCC[C@H]1C: 0.889
CSCC(C)(C)[C@H]1C[C@H](Br)C[C@@H]1NC(C)=O: 0.000